Isomers of C20H28N2OS (calculated, gas phase, 298.15 K, machine-learned potential, ±4 kJ/mol)

isomer,relative enthalpy (kJ/mol)
CC[C@H]1CCCN(C(=O)N[C@H]2C[C@@H](/C=C/c3ccccc3)CS2)C1,0
c1cc2nnc3c(c2o1)C[C@H](SCCCC1CCCCCC1)CC3,152
C#C[C@H](C[C@H](C)[C@@]12C[C@@H](C(C)=O)C[C@@H]1CCS2)[C@H](C)n1cccn1,222
CC(C)(C)c1cccc([C@H](C/C=N/O)c2nc(C(C)(C)C)cs2)c1,137
CN(C)c1scc2c1[C@H](Cc1ccc(CO)cc1)CC[C@@H]2N(C)C,141
C(=N\[C@H]1CC[C@H]2SCC[C@H]21)/c1ncccc1COC1CCCCC1,86